A molecule relaxed and distorted, calculated positions (Å). Atoms in the order of the SMILES, hydrogens last

## C=C(C)C/C(O)=C\C(N)=O

Relaxed:
atom x y z
C1 -0.157 2.990 -0.521
C2 0.344 1.760 -0.373
C3 1.445 1.223 -1.235
C4 -0.202 0.810 0.659
C5 -0.965 -0.304 0.001
O6 -1.905 0.095 -0.891
C7 -0.829 -1.622 0.214
C8 0.139 -2.237 1.140
N9 0.049 -3.598 1.195
O10 0.955 -1.640 1.827
H11 -0.942 3.358 0.127
H12 0.230 3.667 -1.271
H13 1.764 1.952 -1.976
H14 2.301 0.945 -0.619
H15 1.121 0.317 -1.751
H16 0.588 0.375 1.265
H17 -0.896 1.340 1.318
H18 -1.792 1.041 -1.043
H19 -1.486 -2.280 -0.341
H20 -0.513 -4.114 0.547
H21 0.747 -4.081 1.729

0.507 eV higher:
atom x y z
C1 -0.166 2.954 -0.502
C2 0.326 1.800 -0.377
C3 1.448 1.249 -1.238
C4 -0.200 0.801 0.670
C5 -0.976 -0.329 -0.025
O6 -1.938 0.108 -0.863
C7 -0.848 -1.631 0.188
C8 0.147 -2.249 1.104
N9 0.020 -3.604 1.199
O10 0.947 -1.636 1.829
H11 -0.974 3.343 0.100
H12 0.257 3.670 -1.273
H13 1.763 1.961 -1.994
H14 2.281 0.930 -0.605
H15 1.161 0.277 -1.695
H16 0.596 0.360 1.268
H17 -0.883 1.339 1.339
H18 -1.835 1.006 -1.048
H19 -1.446 -2.295 -0.326
H20 -0.507 -4.098 0.565
H21 0.744 -4.052 1.746